Computed reaction enthalpies from bond strengths (gas phase, 298.15 K, bond dissociation enthalpies in kJ/mol, machine-learned potential, ±2 kJ/mol):

OB(O)CCCCl + ClCl -> OB(O)CCCl + ClCCl
Broken: C-C in OB(O)CCCCl 365.9, Cl-Cl in ClCl 242.0
Formed: C-Cl in OB(O)CCCl 354.4, C-Cl in ClCCl 329.8
ΔH = 607.9 - 684.2 = -76.3 kJ/mol

CP(C)CC=[N+]=[N-] + BrBr -> CP(C)CBr + [N-]=[N+]=CBr
Broken: C-C in CP(C)CC=[N+]=[N-] 340.3, Br-Br in BrBr 192.5
Formed: C-Br in CP(C)CBr 279.1, C-Br in [N-]=[N+]=CBr 250.9
ΔH = 532.8 - 530.0 = 2.8 kJ/mol